Bonds broken and formed, computed (gas phase, 298.15 K, bond dissociation enthalpies in kcal/mol, ±0.5 kcal/mol):

CC(C)CCCCN + chlorine, ClCl → chloromethane, CCl + CC(Cl)CCCCN: ΔH -23.4 kcal/mol
  broken: C-C in CC(C)CCCCN 88.1, Cl-Cl in chlorine, ClCl 57.8
  formed: C-Cl in chloromethane, CCl 83.6, C-Cl in CC(Cl)CCCCN 85.7

CCCBr + ammonia, N → ethylamine, CCN + bromomethane, CBr: ΔH 11.0 kcal/mol
  broken: C-C in CCCBr 89.5, N-H in ammonia, N 107.2
  formed: C-N in ethylamine, CCN 85.1, C-H in bromomethane, CBr 100.6

CCCC(=O)OC + hydrogen chloride, Cl → CCCC(=O)OCCl + hydrogen, [H][H]: ΔH 15.6 kcal/mol
  broken: C-H in CCCC(=O)OC 99.3, Cl-H in hydrogen chloride, Cl 103.0
  formed: C-Cl in CCCC(=O)OCCl 82.6, H-H in hydrogen, [H][H] 104.1

pentane, CCCCC + chlorine, ClCl → CCCCl + chloroethane, CCCl: ΔH -23.6 kcal/mol
  broken: C-C in pentane, CCCCC 88.4, Cl-Cl in chlorine, ClCl 57.8
  formed: C-Cl in CCCCl 85.1, C-Cl in chloroethane, CCCl 84.7

CCCCC=O + chloromethane, CCl → methane, C + CCCCC(=O)Cl: ΔH -16.8 kcal/mol
  broken: H-C in CCCCC=O 89.1, C-Cl in chloromethane, CCl 83.6
  formed: H-C in methane, C 104.7, C-Cl in CCCCC(=O)Cl 84.8